Acidities (computed, gas phase, 298.15 K, ±0.5 kcal/mol):

**CC(C)(C)N1CCC(C2CC2)CC1=O**

ion formed: atom, deprotonation enthalpy (kcal/mol)
CC(C)(C)N1CCC(C2CC2)[CH-]C1=O: C, 373.1

**CC(=O)Nc1ccc2ccc(C3CC3)nc2c1**

CC(=O)[N-]c1ccc2ccc(C3CC3)nc2c1: N, 344.5
[CH2-]C(=O)Nc1ccc2ccc(C3CC3)nc2c1: C, 362.4

**CCC(O)CC(C)C**

CCC([O-])CC(C)C: O, 371.5

**COC(=O)CN(C)C(C)=O**

COC(=O)[CH-]N(C)C(C)=O: C, 357.1
[CH2-]C(=O)N(C)CC(=O)OC: C, 372.6